Conformers (calculated, gas phase, atoms numbered as in the SMILES, hydrogens last, machine-learned potential, ±0.4 kJ/mol)

CCCC(=O)C(=O)CS:

| conformer | shape | energy above the lowest (kJ/mol) |
| --- | --- | --- |
| 1 | C1-C2-C3-C4 180°; C2-C3-C4-O5 -2°; C3-C4-C6-O7 8°; C4-C6-C8-S9 73°; C6-C8-S9-H19 -78° | 0.0 |
| 2 | C1-C2-C3-C4 -71°; C2-C3-C4-O5 -11°; C3-C4-C6-O7 10°; C4-C6-C8-S9 72°; C6-C8-S9-H19 -78° | 0.4 |
| 3 | C1-C2-C3-C4 72°; C2-C3-C4-O5 9°; C3-C4-C6-O7 13°; C4-C6-C8-S9 71°; C6-C8-S9-H19 -78° | 0.5 |
| 4 | C1-C2-C3-C4 180°; C2-C3-C4-O5 -105°; C3-C4-C6-O7 15°; C4-C6-C8-S9 71°; C6-C8-S9-H19 -78° | 1.0 |
| 5 | C1-C2-C3-C4 -179°; C2-C3-C4-O5 94°; C3-C4-C6-O7 4°; C4-C6-C8-S9 74°; C6-C8-S9-H19 -77° | 2.4 |

CP(C)c1ccnc([Si](C)(C)C)n1:

| conformer | shape | energy above the lowest (kJ/mol) |
| --- | --- | --- |
| 1 | C1-P2-C4-C5 150°; N7-C8-Si9-C10 -19° | 0.0 |
| 2 | C1-P2-C4-C5 130°; N7-C8-Si9-C10 -177° | 0.2 |
| 3 | C1-P2-C4-C5 -127°; N7-C8-Si9-C10 128° | 0.3 |
| 4 | C1-P2-C4-C5 -129°; N7-C8-Si9-C10 36° | 0.6 |
| 5 | C1-P2-C4-C5 172°; N7-C8-Si9-C10 166° | 0.8 |

CC(=O)O/C=C/OC[S@@](C)=O:

| conformer | shape | energy above the lowest (kJ/mol) |
| --- | --- | --- |
| 1 | C1-C2-O4-C5 -177°; C2-O4-C5-C6 -171°; C5-C6-O7-C8 -5°; C6-O7-C8-S9 80°; O7-C8-S9-C10 62° | 0.0 |
| 2 | C1-C2-O4-C5 -179°; C2-O4-C5-C6 -175°; C5-C6-O7-C8 1°; C6-O7-C8-S9 177°; O7-C8-S9-C10 66° | 0.2 |
| 3 | C1-C2-O4-C5 177°; C2-O4-C5-C6 -178°; C5-C6-O7-C8 -154°; C6-O7-C8-S9 74°; O7-C8-S9-C10 62° | 1.1 |
| 4 | C1-C2-O4-C5 179°; C2-O4-C5-C6 177°; C5-C6-O7-C8 152°; C6-O7-C8-S9 82°; O7-C8-S9-C10 177° | 3.0 |
| 5 | C1-C2-O4-C5 179°; C2-O4-C5-C6 173°; C5-C6-O7-C8 -3°; C6-O7-C8-S9 -174°; O7-C8-S9-C10 -50° | 3.9 |

CC(=O)O/C=C\OC[S@@](C)=O:

| conformer | shape | energy above the lowest (kJ/mol) |
| --- | --- | --- |
| 1 | C1-C2-O4-C5 178°; C2-O4-C5-C6 -157°; C5-C6-O7-C8 1°; C6-O7-C8-S9 72°; O7-C8-S9-C10 81° | 0.0 |
| 2 | C1-C2-O4-C5 180°; C2-O4-C5-C6 180°; C5-C6-O7-C8 -155°; C6-O7-C8-S9 77°; O7-C8-S9-C10 62° | 2.6 |
| 3 | C1-C2-O4-C5 -179°; C2-O4-C5-C6 -178°; C5-C6-O7-C8 170°; C6-O7-C8-S9 77°; O7-C8-S9-C10 174° | 5.2 |
| 4 | C1-C2-O4-C5 -177°; C2-O4-C5-C6 59°; C5-C6-O7-C8 -128°; C6-O7-C8-S9 -84°; O7-C8-S9-C10 -55° | 7.0 |

COC(=O)[C@@H](O)/C=C/C(N)=O:

| conformer | shape | energy above the lowest (kJ/mol) |
| --- | --- | --- |
| 1 | C1-O2-C3-O4 -2°; O2-C3-C5-O6 175°; C3-C5-O6-H16 3°; C3-C5-C7-C8 -119°; C7-C8-C9-N10 179°; hydrogen bond O6-H···O4 2.04 Å | 0.0 |
| 2 | C1-O2-C3-O4 -2°; O2-C3-C5-O6 171°; C3-C5-O6-H16 9°; C3-C5-C7-C8 116°; C7-C8-C9-N10 -176°; hydrogen bond O6-H···O4 2.05 Å | 8.6 |
| 3 | C1-O2-C3-O4 -1°; O2-C3-C5-O6 176°; C3-C5-O6-H16 4°; C3-C5-C7-C8 -115°; C7-C8-C9-N10 27°; hydrogen bond O6-H···O4 2.04 Å | 9.0 |
| 4 | C1-O2-C3-O4 0°; O2-C3-C5-O6 175°; C3-C5-O6-H16 1°; C3-C5-C7-C8 111°; C7-C8-C9-N10 -25°; hydrogen bond O6-H···O4 2.04 Å | 11.3 |
| 5 | C1-O2-C3-O4 -1°; O2-C3-C5-O6 155°; C3-C5-O6-H16 36°; C3-C5-C7-C8 -4°; C7-C8-C9-N10 175° | 13.4 |

COC(=O)[C@@H](O)/C=C\C(N)=O:

| conformer | shape | energy above the lowest (kJ/mol) |
| --- | --- | --- |
| 1 | C1-O2-C3-O4 0°; O2-C3-C5-O6 -177°; C3-C5-O6-H16 -6°; C3-C5-C7-C8 160°; C7-C8-C9-N10 34°; hydrogen bond O6-H···O4 2.03 Å; hydrogen bond N10-H···O6 2.05 Å | 0.0 |
| 2 | C1-O2-C3-O4 1°; O2-C3-C5-O6 -175°; C3-C5-O6-H16 -6°; C3-C5-C7-C8 100°; C7-C8-C9-N10 174°; hydrogen bond O6-H···O4 2.02 Å | 0.2 |
| 3 | C1-O2-C3-O4 -2°; O2-C3-C5-O6 172°; C3-C5-O6-H16 7°; C3-C5-C7-C8 105°; C7-C8-C9-N10 -37°; hydrogen bond O6-H···O4 2.06 Å | 1.1 |
| 4 | C1-O2-C3-O4 4°; O2-C3-C5-O6 24°; C3-C5-O6-H16 57°; C3-C5-C7-C8 -62°; C7-C8-C9-N10 165°; hydrogen bond O6-H···O11 1.93 Å | 2.0 |